Conformers, calculated (isolated molecules, atoms numbered as in the SMILES, hydrogens last, ±0.1 kcal/mol)

CS(=O)(=O)[C@@H]1CN1C(=O)O

conformer  shape                                                    ΔE (kcal/mol)
1          C1-S2-C5-C6 150°; C6-N7-C8-O9 -136°; N7-C8-O10-H17 176°  0.00
2          C1-S2-C5-C6 131°; C6-N7-C8-O9 -44°; N7-C8-O10-H17 176°   0.94
3          C1-S2-C5-C6 156°; C6-N7-C8-O9 44°; N7-C8-O10-H17 -177°   1.34
4          C1-S2-C5-C6 -110°; C6-N7-C8-O9 -32°; N7-C8-O10-H17 2°    4.32
5          C1-S2-C5-C6 -81°; C6-N7-C8-O9 -137°; N7-C8-O10-H17 176°  5.30

C#Cc1cc2cccc(C3CC3)c2[nH]1

conformer  shape                ΔE (kcal/mol)
1          C8-C9-C10-C11 46°    0.00
2          C8-C9-C10-C11 -144°  1.72

CC(C)(CC=O)C(N)=O

conformer  shape                                                                                                  ΔE (kcal/mol)
1          C1-C2-C4-C5 174°; C2-C4-C5-O6 -2°; C1-C2-C7-N8 106°; C2-C7-N8-H19 172°                                 0.00
2          C1-C2-C4-C5 -51°; C2-C4-C5-O6 -6°; C1-C2-C7-N8 50°; C2-C7-N8-H19 173°; hydrogen bond N8-H···O6 2.00 Å  0.86
3          C1-C2-C4-C5 61°; C2-C4-C5-O6 -117°; C1-C2-C7-N8 14°; C2-C7-N8-H19 179°                                 1.49
4          C1-C2-C4-C5 -61°; C2-C4-C5-O6 0°; C1-C2-C7-N8 61°; C2-C7-N8-H19 -178°                                  2.28
5          C1-C2-C4-C5 -60°; C2-C4-C5-O6 130°; C1-C2-C7-N8 -176°; C2-C7-N8-H19 17°                                3.13

CS(=O)(=O)[C@@H]1CCC[C@H](C(F)(F)F)N1

conformer  shape                                                                             ΔE (kcal/mol)
1          C1-S2-C5-C6 60°; C8-C9-C10-F11 -56°; S2 on C5 equatorial; C10 on C9 equatorial    0.00
2          C1-S2-C5-C6 -173°; C8-C9-C10-F11 172°; S2 on C5 equatorial; C10 on C9 equatorial  0.59
3          C1-S2-C5-C6 -76°; C8-C9-C10-F11 -56°; S2 on C5 equatorial; C10 on C9 equatorial   3.28
4          C1-S2-C5-C6 171°; C8-C9-C10-F11 65°; S2 on C5 equatorial; C10 on C9 equatorial    4.10
5          C1-S2-C5-C6 177°; C8-C9-C10-F11 -174°                                             5.69